# Acidities, computed (gas phase, 298.15 K, machine-learned potential, ±0.02 eV)

## NCC1COC(=O)C1N

ion formed: atom, deprotonation enthalpy (eV)
- NCC1COC(=O)[C-]1N: C, 15.808
- [NH-]C1C(=O)OCC1CN: N, 16.257
- [NH-]CC1COC(=O)C1N: N, 16.472

## O=C1CC(B(O)O)CO1

- O=C1CC(B([O-])O)CO1: O, 14.880
- O=C1[CH-]C(B(O)O)CO1: C, 15.623

## O=C1CC(C(F)F)CO1

- O=C1[CH-]C(C(F)F)CO1: C, 15.495